## Vibrations (calculated, gas phase, harmonic)

### COC(=O)[C@@]12NCCC[C@H]1[C@@H](NC(=O)n1ncnc1N)S[C@@H]2CO, C13H20N6O4S

Harmonic vibrations (cm^-1): 17, 29, 41, 48, 75, 80, 107, 120, 136, 147, 160, 167, 172, 180, 205, 225, 250, 280, 302, 305, 309, 332, 362, 379, 392, 398, 403, 433, 446, 462, 482, 525, 527, 548, 571, 621, 648, 652, 691, 712, 745, 745, 761, 764, 776, 803, 813, 858, 871, 886, 916, 922, 924, 965, 968, 988, 1000, 1025, 1039, 1072, 1077, 1095, 1103, 1126, 1142, 1148, 1161, 1182, 1186, 1189, 1202, 1212, 1218, 1222, 1234, 1237, 1245, 1259, 1297, 1309, 1314, 1334, 1338, 1350, 1374, 1380, 1390, 1402, 1406, 1412, 1444, 1451, 1479, 1487, 1492, 1497, 1502, 1508, 1510, 1518, 1536, 1562, 1579, 1668, 1766, 1782, 2962, 3023, 3041, 3051, 3057, 3068, 3089, 3094, 3095, 3109, 3114, 3127, 3154, 3186, 3266, 3498, 3548, 3570, 3719, 3737
Zero-point energy: 225.3 kcal/mol
Entropy at 298.15 K (vibrations below 60 cm^-1 counted as 60): 650.0 J/(mol K)
Rotational constants (GHz): 0.405, 0.138, 0.128

### COC(=O)[C@@]12OCCCC[C@@H]1CCS2, C10H16O3S

Harmonic vibrations (cm^-1): 53, 72, 110, 124, 150, 160, 190, 211, 248, 274, 284, 323, 338, 373, 379, 410, 467, 494, 535, 600, 647, 709, 732, 798, 831, 846, 859, 879, 919, 943, 947, 960, 994, 1021, 1043, 1070, 1076, 1096, 1109, 1127, 1156, 1181, 1185, 1215, 1219, 1228, 1255, 1289, 1299, 1305, 1314, 1329, 1359, 1366, 1386, 1396, 1406, 1414, 1477, 1478, 1486, 1493, 1497, 1497, 1504, 1507, 1512, 1779, 3010, 3017, 3029, 3033, 3051, 3059, 3064, 3067, 3070, 3079, 3085, 3094, 3111, 3130, 3146, 3180
Zero-point energy: 160.3 kcal/mol
Entropy at 298.15 K (vibrations below 60 cm^-1 counted as 60): 478.7 J/(mol K)
Rotational constants (GHz): 0.799, 0.611, 0.449

### COC(=O)[C@@]12OCSC[C@@H](F)[C@@H]1N[C@@H](C)C[C@]2(C(C)C)N(C)C, C16H29FN2O3S

Harmonic vibrations (cm^-1): 44, 57, 85, 94, 98, 116, 122, 128, 167, 173, 174, 179, 198, 207, 218, 230, 239, 243, 253, 259, 264, 283, 289, 295, 320, 332, 338, 345, 354, 367, 379, 396, 407, 411, 416, 459, 468, 486, 487, 539, 617, 643, 659, 694, 722, 734, 774, 791, 810, 822, 847, 867, 901, 925, 939, 951, 964, 972, 981, 1004, 1013, 1018, 1035, 1044, 1070, 1073, 1082, 1094, 1117, 1122, 1125, 1138, 1148, 1169, 1172, 1183, 1185, 1187, 1202, 1216, 1221, 1228, 1253, 1261, 1263, 1292, 1301, 1310, 1323, 1333, 1346, 1355, 1367, 1385, 1395, 1400, 1408, 1414, 1420, 1427, 1432, 1446, 1472, 1476, 1476, 1481, 1485, 1490, 1495, 1496, 1496, 1505, 1506, 1509, 1513, 1516, 1522, 1523, 1524, 1534, 1797, 2975, 2986, 2996, 3032, 3042, 3042, 3046, 3055, 3056, 3061, 3064, 3078, 3083, 3092, 3108, 3111, 3111, 3117, 3119, 3133, 3136, 3138, 3147, 3148, 3152, 3153, 3176, 3222, 3538
Zero-point energy: 283.7 kcal/mol
Entropy at 298.15 K (vibrations below 60 cm^-1 counted as 60): 664.8 J/(mol K)
Rotational constants (GHz): 0.277, 0.246, 0.237

### COC(=O)[C@@]12OCSC[C@@H](F)[C@H]1N[C@@H](C)C[C@@]2(C(C)C)N(C)C, C16H29FN2O3S

Harmonic vibrations (cm^-1): 55, 67, 79, 81, 93, 107, 120, 131, 144, 163, 165, 182, 195, 202, 218, 228, 237, 241, 249, 262, 267, 280, 295, 301, 310, 314, 330, 342, 353, 368, 373, 375, 403, 434, 455, 483, 495, 515, 533, 554, 584, 632, 648, 660, 700, 716, 748, 815, 833, 842, 862, 881, 911, 920, 930, 935, 961, 971, 978, 984, 1007, 1027, 1038, 1055, 1060, 1072, 1079, 1084, 1116, 1124, 1135, 1143, 1155, 1163, 1180, 1183, 1185, 1189, 1205, 1214, 1223, 1239, 1266, 1286, 1290, 1301, 1304, 1311, 1326, 1336, 1347, 1351, 1354, 1373, 1390, 1391, 1402, 1409, 1417, 1419, 1422, 1448, 1470, 1475, 1476, 1481, 1488, 1493, 1494, 1497, 1502, 1505, 1506, 1509, 1512, 1519, 1522, 1530, 1532, 1541, 1766, 2951, 2964, 3032, 3037, 3040, 3056, 3059, 3061, 3062, 3063, 3067, 3080, 3090, 3090, 3097, 3102, 3105, 3111, 3115, 3117, 3129, 3143, 3147, 3149, 3164, 3168, 3174, 3175, 3472
Zero-point energy: 283.6 kcal/mol
Entropy at 298.15 K (vibrations below 60 cm^-1 counted as 60): 668.4 J/(mol K)
Rotational constants (GHz): 0.317, 0.239, 0.222

### COC(=O)[C@@]12OCSC[C@@H](F)[C@H]1N[C@@H](C)C[C@]2(C(C)C)N(C)C, C16H29FN2O3S

Harmonic vibrations (cm^-1): 47, 62, 73, 89, 104, 110, 124, 136, 154, 165, 181, 182, 204, 212, 219, 228, 232, 237, 244, 261, 270, 270, 277, 298, 302, 317, 336, 354, 358, 366, 385, 403, 409, 428, 452, 473, 495, 506, 525, 574, 619, 633, 656, 669, 711, 719, 744, 780, 812, 843, 856, 870, 899, 930, 934, 943, 955, 971, 979, 1000, 1003, 1024, 1031, 1055, 1070, 1071, 1083, 1085, 1108, 1119, 1123, 1126, 1151, 1161, 1176, 1182, 1186, 1198, 1217, 1221, 1235, 1242, 1246, 1265, 1291, 1293, 1301, 1311, 1328, 1335, 1343, 1352, 1356, 1377, 1384, 1396, 1404, 1409, 1415, 1428, 1435, 1445, 1470, 1473, 1477, 1484, 1484, 1488, 1495, 1500, 1500, 1505, 1506, 1507, 1516, 1518, 1524, 1526, 1528, 1535, 1775, 2963, 2969, 2981, 2988, 3001, 3030, 3036, 3043, 3046, 3059, 3062, 3062, 3072, 3091, 3094, 3104, 3109, 3111, 3118, 3123, 3130, 3143, 3144, 3167, 3172, 3176, 3185, 3233, 3503
Zero-point energy: 283.5 kcal/mol
Entropy at 298.15 K (vibrations below 60 cm^-1 counted as 60): 665.3 J/(mol K)
Rotational constants (GHz): 0.311, 0.238, 0.221

### COC(=O)[C@@]12OCSC[C@@H](F)[C@H]1N[C@H](C)C[C@@]2(C(C)C)N(C)C, C16H29FN2O3S

Harmonic vibrations (cm^-1): 46, 58, 62, 77, 82, 98, 135, 142, 147, 156, 169, 174, 186, 196, 207, 214, 232, 241, 254, 261, 271, 282, 300, 311, 332, 343, 353, 361, 367, 378, 399, 400, 425, 441, 455, 467, 479, 500, 505, 528, 555, 597, 650, 677, 700, 739, 780, 803, 823, 829, 847, 855, 884, 918, 930, 934, 960, 973, 985, 994, 999, 1023, 1033, 1051, 1064, 1072, 1078, 1086, 1095, 1123, 1136, 1141, 1150, 1167, 1178, 1183, 1183, 1188, 1209, 1218, 1222, 1233, 1274, 1279, 1282, 1296, 1301, 1306, 1324, 1347, 1359, 1364, 1372, 1382, 1395, 1398, 1401, 1404, 1418, 1421, 1434, 1448, 1471, 1473, 1474, 1485, 1486, 1492, 1493, 1499, 1502, 1504, 1507, 1512, 1519, 1520, 1525, 1531, 1538, 1550, 1776, 2954, 2971, 3031, 3039, 3046, 3048, 3055, 3058, 3062, 3062, 3064, 3069, 3073, 3087, 3096, 3112, 3114, 3117, 3122, 3128, 3132, 3145, 3147, 3153, 3169, 3171, 3172, 3176, 3539
Zero-point energy: 283.7 kcal/mol
Entropy at 298.15 K (vibrations below 60 cm^-1 counted as 60): 671.1 J/(mol K)
Rotational constants (GHz): 0.321, 0.244, 0.219